Computed electron affinities of radicals (isolated molecules, 298.15 K, ±1.9 kJ/mol)

radical: anion; electron affinity (kJ/mol)
C=C[N]C(C=C)C1CO1: C=C[N-]C(C=C)C1CO1; 148.2
C=C[N]C(C=C)CC: C=C[N-]C(C=C)CC; 132.9
C=C[N]C(C=C)CF: C=C[N-]C(C=C)CF; 161.3
C=C[N]C(C=C)CN: C=C[N-]C(C=C)CN; 149.9
C=CNC(C=C)C[NH]: C=CNC(C=C)C[NH-]; 136.7
C=C[N]C(C=C)OC: C=C[N-]C(C=C)OC; 158.1
C=C[N]C(C=C)S(C)=O: C=C[N-]C(C=C)S(C)=O; 194.9
C=CN[C](C=C)S(C)=O: C=CN[C-](C=C)S(C)=O; 154.5
[CH2]S(=O)C(C=C)NC=C: C=CNC(C=C)S([CH2-])=O; 199.8
C=C[N]C(F)C=C: C=C[N-]C(F)C=C; 174.5
C=C[N]C([SiH3])C=C: C=C[N-]C([SiH3])C=C; 151.5
N#CC=C[O]: N#CC=C[O-]; 289.0
[NH]C(=O)C=CO: [NH-]C(=O)C=CO; 315.0
NC(=O)C=C[O]: NC(=O)C=C[O-]; 277.1
[O]C=C[N+](=O)[O-]: O=[N+]([O-])C=C[O-]; 339.5